Computed deprotonation enthalpies of N#Cc1ccc2cccc(C(=O)O)c2c1 (isolated molecules, 298.15 K, from a machine-learned potential, ±3 kJ/mol)

| ion formed | atom | deprotonation enthalpy (kJ/mol) |
| --- | --- | --- |
| N#Cc1ccc2cccc(C(=O)[O-])c2c1 | O | 1381.5 |